Calculated bond dissociation enthalpies (gas phase, 298.15 K, some bonds left out, from a machine-learned potential, ±0.5 kcal/mol):

CC(=O)OCNCC(F)(F)F

| bond | radicals formed | bond dissociation enthalpy (kcal/mol) |
| --- | --- | --- |
| C-C | [CH3] (methyl radical) + O=[C]OCNCC(F)(F)F | 93.8 |
| C-O | C[C]=O (acetyl radical) + [O]CNCC(F)(F)F | 100.8 |
| C-O | CC([O])=O + [CH2]NCC(F)(F)F | 87.2 |
| C-N | [CH2]OC(C)=O + [NH]CC(F)(F)F | 89.1 |
| C-N | CC(=O)OC[NH] + [CH2]C(F)(F)F | 88.3 |
| C-C | [CH2]NCOC(C)=O + F[C](F)F | 92.7 |
| C-F | CC(=O)OCNC[C](F)F + [F] (fluorine atom) | 128.0 |
| C-H | [CH2]C(=O)OCNCC(F)(F)F + [H] (hydrogen atom) | 98.5 |
| C-H | CC(=O)O[CH]NCC(F)(F)F + [H] (hydrogen atom) | 98.4 |
| N-H | CC(=O)OC[N]CC(F)(F)F + [H] (hydrogen atom) | 100.4 |
| C-H | CC(=O)OCN[CH]C(F)(F)F + [H] (hydrogen atom) | 93.9 |

O=[N+]([O-])C(Cl)CCCCl

| bond | radicals formed | bond dissociation enthalpy (kcal/mol) |
| --- | --- | --- |
| C-Cl | O=[N+]([O-])[CH]CCCCl + [Cl] (chlorine atom) | 76.7 |
| C-C | O=[N+]([O-])[CH]Cl + [CH2]CCCl | 87.7 |
| C-C | [CH2]C(Cl)[N+](=O)[O-] + [CH2]CCl | 90.9 |
| C-C | [CH2]CC(Cl)[N+](=O)[O-] + [CH2]Cl | 89.2 |
| C-Cl | [CH2]CCC(Cl)[N+](=O)[O-] + [Cl] (chlorine atom) | 85.0 |
| C-H | O=[N+]([O-])[C](Cl)CCCCl + [H] (hydrogen atom) | 93.2 |
| C-H | O=[N+]([O-])C(Cl)[CH]CCCl + [H] (hydrogen atom) | 100.6 |
| C-H | O=[N+]([O-])C(Cl)C[CH]CCl + [H] (hydrogen atom) | 98.9 |
| C-H | O=[N+]([O-])C(Cl)CC[CH]Cl + [H] (hydrogen atom) | 97.4 |
| C-N | O=[N+][O-] + Cl[CH]CCCCl | 54.4 |

CS(=O)(=O)c1ccccc1CNC(=O)Nc1nc[nH]n1

| bond | radicals formed | bond dissociation enthalpy (kcal/mol) |
| --- | --- | --- |
| C-S | [CH3] (methyl radical) + O=C(NCc1ccccc1[S](=O)=O)Nc1nc[nH]n1 | 71.6 |
| C-S | C[S](=O)=O + O=C(NCc1[c]cccc1)Nc1nc[nH]n1 | 83.9 |
| C-C | CS(=O)(=O)c1[c]cccc1 + [CH2]NC(=O)Nc1nc[nH]n1 | 99.3 |
| C-N | CS(=O)(=O)c1ccccc1C[NH] + O=[C]Nc1nc[nH]n1 | 102.7 |
| C-N | CS(=O)(=O)c1ccccc1CN[C]=O + [NH]c1nc[nH]n1 | 88.6 |
| C-N | CS(=O)(=O)c1ccccc1CNC([NH])=O + [c]1nc[nH]n1 | 117.6 |
| C-H | [CH2]S(=O)(=O)c1ccccc1CNC(=O)Nc1nc[nH]n1 + [H] (hydrogen atom) | 104.0 |
| C-H | CS(=O)(=O)c1[c]cccc1CNC(=O)Nc1nc[nH]n1 + [H] (hydrogen atom) | 114.2 |
| C-H | CS(=O)(=O)c1c[c]ccc1CNC(=O)Nc1nc[nH]n1 + [H] (hydrogen atom) | 113.2 |
| C-H | CS(=O)(=O)c1cc[c]cc1CNC(=O)Nc1nc[nH]n1 + [H] (hydrogen atom) | 112.8 |
| C-H | CS(=O)(=O)c1ccc[c]c1CNC(=O)Nc1nc[nH]n1 + [H] (hydrogen atom) | 113.9 |
| C-H | CS(=O)(=O)c1ccccc1[CH]NC(=O)Nc1nc[nH]n1 + [H] (hydrogen atom) | 83.7 |
| N-H | CS(=O)(=O)c1ccccc1C[N]C(=O)Nc1nc[nH]n1 + [H] (hydrogen atom) | 113.3 |
| N-H | CS(=O)(=O)c1ccccc1CNC(=O)[N]c1nc[nH]n1 + [H] (hydrogen atom) | 101.8 |
| C-H | CS(=O)(=O)c1ccccc1CNC(=O)Nc1n[c][nH]n1 + [H] (hydrogen atom) | 118.8 |
| N-H | CS(=O)(=O)c1ccccc1CNC(=O)NC1=N[N]C=N1 + [H] (hydrogen atom) | 95.7 |

N#Cc1nnc(Br)s1

| bond | radicals formed | bond dissociation enthalpy (kcal/mol) |
| --- | --- | --- |
| C-C | [C]#N + Brc1nn[c]s1 | 126.9 |
| C-Br | N#Cc1nn[c]s1 + [Br] (bromine atom) | 79.4 |

Oc1nc2ccccc2[nH]1

| bond | radicals formed | bond dissociation enthalpy (kcal/mol) |
| --- | --- | --- |
| C-O | [OH] (hydroxyl radical) + [c]1nc2ccccc2[nH]1 | 120.7 |
| O-H | [O]c1nc2ccccc2[nH]1 + [H] (hydrogen atom) | 81.4 |
| C-H | Oc1nc2[c]cccc2[nH]1 + [H] (hydrogen atom) | 114.5 |
| C-H | Oc1nc2c[c]ccc2[nH]1 + [H] (hydrogen atom) | 113.0 |
| C-H | Oc1nc2cc[c]cc2[nH]1 + [H] (hydrogen atom) | 113.2 |
| C-H | Oc1nc2ccc[c]c2[nH]1 + [H] (hydrogen atom) | 113.6 |
| N-H | OC1=Nc2ccccc2[N]1 + [H] (hydrogen atom) | 94.4 |

COc1cccc(C=CCC(C)=O)c1

| bond | radicals formed | bond dissociation enthalpy (kcal/mol) |
| --- | --- | --- |
| C-O | [CH3] (methyl radical) + CC(=O)CC=Cc1cccc([O])c1 | 64.8 |
| C-O | C[O] (methoxy radical) + CC(=O)CC=Cc1c[c]ccc1 | 101.9 |
| C-C | COc1c[c]ccc1 + [CH]=CCC(C)=O | 116.5 |
| C-C | [CH]=Cc1cccc(OC)c1 + [CH2]C(C)=O | 94.9 |
| C-C | [CH2]C=Cc1cccc(OC)c1 + C[C]=O (acetyl radical) | 64.1 |
| C-C | COc1cccc(C=CC[C]=O)c1 + [CH3] (methyl radical) | 84.3 |
| C-H | [CH2]Oc1cccc(C=CCC(C)=O)c1 + [H] (hydrogen atom) | 97.8 |
| C-H | COc1[c]ccc(C=CCC(C)=O)c1 + [H] (hydrogen atom) | 113.2 |
| C-H | COc1c[c]cc(C=CCC(C)=O)c1 + [H] (hydrogen atom) | 112.8 |
| C-H | COc1cc[c]c(C=CCC(C)=O)c1 + [H] (hydrogen atom) | 113.3 |
| C-H | COc1cccc([C]=CCC(C)=O)c1 + [H] (hydrogen atom) | 104.5 |
| C-H | COc1cccc(C=[C]CC(C)=O)c1 + [H] (hydrogen atom) | 108.0 |
| C-H | COc1cccc(C=C[CH]C(C)=O)c1 + [H] (hydrogen atom) | 75.8 |
| C-H | [CH2]C(=O)CC=Cc1cccc(OC)c1 + [H] (hydrogen atom) | 96.1 |
| C-H | COc1[c]c(C=CCC(C)=O)ccc1 + [H] (hydrogen atom) | 112.0 |

CNc1ccncc1C(=O)NC1(S(N)(=O)=O)CCNO1

| bond | radicals formed | bond dissociation enthalpy (kcal/mol) |
| --- | --- | --- |
| C-N | [CH3] (methyl radical) + [NH]c1ccncc1C(=O)NC1(S(N)(=O)=O)CCNO1 | 82.0 |
| C-N | C[NH] + NS(=O)(=O)C1(NC(=O)c2[c]ccnc2)CCNO1 | 105.8 |
| C-C | CNc1[c]cncc1 + NS(=O)(=O)C1(N[C]=O)CCNO1 | 107.3 |
| C-N | CNc1ccncc1[C]=O + [NH]C1(S(N)(=O)=O)CCNO1 | 92.8 |
| C-N | CNc1ccncc1C([NH])=O + NS(=O)(=O)[C]1CCNO1 | 92.3 |
| C-S | CNc1ccncc1C(=O)N[C]1CCNO1 + N[S](=O)=O | 67.2 |
| N-S | CNc1ccncc1C(=O)NC1([S](=O)=O)CCNO1 + [NH2] (amino radical) | 77.1 |
| C-H | [CH2]Nc1ccncc1C(=O)NC1(S(N)(=O)=O)CCNO1 + [H] (hydrogen atom) | 90.2 |
| N-H | C[N]c1ccncc1C(=O)NC1(S(N)(=O)=O)CCNO1 + [H] (hydrogen atom) | 93.7 |
| C-H | CNc1[c]cncc1C(=O)NC1(S(N)(=O)=O)CCNO1 + [H] (hydrogen atom) | 113.3 |
| C-H | CNc1c[c]ncc1C(=O)NC1(S(N)(=O)=O)CCNO1 + [H] (hydrogen atom) | 107.4 |
| C-H | CNc1ccn[c]c1C(=O)NC1(S(N)(=O)=O)CCNO1 + [H] (hydrogen atom) | 102.2 |
| N-H | CNc1ccncc1C(=O)[N]C1(S(N)(=O)=O)CCNO1 + [H] (hydrogen atom) | 106.9 |
| N-H | CNc1ccncc1C(=O)NC1(S([NH])(=O)=O)CCNO1 + [H] (hydrogen atom) | 107.7 |
| C-H | CNc1ccncc1C(=O)NC1(S(N)(=O)=O)[CH]CNO1 + [H] (hydrogen atom) | 100.2 |
| C-H | CNc1ccncc1C(=O)NC1(S(N)(=O)=O)C[CH]NO1 + [H] (hydrogen atom) | 96.2 |
| N-H | CNc1ccncc1C(=O)NC1(S(N)(=O)=O)CC[N]O1 + [H] (hydrogen atom) | 81.7 |

COC(=O)CNC(=O)OCC(C)C

| bond | radicals formed | bond dissociation enthalpy (kcal/mol) |
| --- | --- | --- |
| C-O | C[O] (methoxy radical) + CC(C)COC(=O)NC[C]=O | 101.2 |
| C-C | CO[C]=O + [CH2]NC(=O)OCC(C)C | 87.2 |
| C-N | [CH2]C(=O)OC + CC(C)COC([NH])=O | 92.0 |
| C-N | COC(=O)C[NH] + CC(C)CO[C]=O | 101.3 |
| C-O | COC(=O)CN[C]=O + CC(C)C[O] | 99.5 |
| C-O | COC(=O)CNC([O])=O + [CH2]C(C)C | 90.6 |
| C-C | [CH2]OC(=O)NCC(=O)OC + C[CH]C (isopropyl radical) | 88.3 |
| C-C | C[CH]COC(=O)NCC(=O)OC + [CH3] (methyl radical) | 89.3 |
| C-H | [CH2]OC(=O)CNC(=O)OCC(C)C + [H] (hydrogen atom) | 100.4 |
| C-H | COC(=O)[CH]NC(=O)OCC(C)C + [H] (hydrogen atom) | 83.8 |
| N-H | COC(=O)C[N]C(=O)OCC(C)C + [H] (hydrogen atom) | 109.4 |
| C-H | COC(=O)CNC(=O)O[CH]C(C)C + [H] (hydrogen atom) | 98.3 |
| C-H | COC(=O)CNC(=O)OC[C](C)C + [H] (hydrogen atom) | 97.3 |
| C-H | [CH2]C(C)COC(=O)NCC(=O)OC + [H] (hydrogen atom) | 101.8 |